Conformers, computed (gas phase, atoms numbered as in the SMILES, hydrogens last, machine-learned potential, ±0.004 eV):

**C#Cc1cccc(OCCO)c1**

| conformer | shape | ΔE (eV) |
| --- | --- | --- |
| 1 | C6-C7-O8-C9 -179°; C7-O8-C9-C10 177°; O8-C9-C10-O11 -63°; C9-C10-O11-H21 55° | 0.000 |
| 2 | C6-C7-O8-C9 2°; C7-O8-C9-C10 178°; O8-C9-C10-O11 -63°; C9-C10-O11-H21 55° | 0.009 |
| 3 | C6-C7-O8-C9 179°; C7-O8-C9-C10 82°; O8-C9-C10-O11 61°; C9-C10-O11-H21 -54° | 0.066 |
| 4 | C6-C7-O8-C9 1°; C7-O8-C9-C10 82°; O8-C9-C10-O11 60°; C9-C10-O11-H21 -53° | 0.077 |

**C#Cc1cccc(OCF)c1**

| conformer | shape | ΔE (eV) |
| --- | --- | --- |
| 1 | C6-C7-O8-C9 165°; C7-O8-C9-F10 78° | 0.000 |
| 2 | C6-C7-O8-C9 17°; C7-O8-C9-F10 -78° | 0.003 |
| 3 | C6-C7-O8-C9 -1°; C7-O8-C9-F10 -179° | 0.153 |

**C#Cc1cccc(OCNC(C)=O)c1**

| conformer | shape | ΔE (eV) |
| --- | --- | --- |
| 1 | C6-C7-O8-C9 -6°; C7-O8-C9-N10 -74°; O8-C9-N10-C11 121°; C9-N10-C11-C12 179° | 0.000 |
| 2 | C6-C7-O8-C9 -5°; C7-O8-C9-N10 -74°; O8-C9-N10-C11 121°; C9-N10-C11-C12 -180° | 0.003 |
| 3 | C6-C7-O8-C9 175°; C7-O8-C9-N10 -73°; O8-C9-N10-C11 121°; C9-N10-C11-C12 -179° | 0.014 |
| 4 | C6-C7-O8-C9 -180°; C7-O8-C9-N10 -180°; O8-C9-N10-C11 -74°; C9-N10-C11-C12 -16° | 0.113 |
| 5 | C6-C7-O8-C9 1°; C7-O8-C9-N10 -180°; O8-C9-N10-C11 -74°; C9-N10-C11-C12 -15° | 0.127 |

**C#Cc1cccc(OCOC(C)=O)c1**

| conformer | shape | ΔE (eV) |
| --- | --- | --- |
| 1 | C6-C7-O8-C9 -169°; C7-O8-C9-O10 -73°; O8-C9-O10-C11 -82°; C9-O10-C11-C12 176° | 0.000 |
| 2 | C6-C7-O8-C9 12°; C7-O8-C9-O10 -74°; O8-C9-O10-C11 -84°; C9-O10-C11-C12 176° | 0.011 |
| 3 | C6-C7-O8-C9 172°; C7-O8-C9-O10 76°; O8-C9-O10-C11 179°; C9-O10-C11-C12 -180° | 0.044 |
| 4 | C6-C7-O8-C9 9°; C7-O8-C9-O10 -77°; O8-C9-O10-C11 -177°; C9-O10-C11-C12 179° | 0.054 |

**C#Cc1cccc(OCS(C)(=O)=O)c1**

| conformer | shape | ΔE (eV) |
| --- | --- | --- |
| 1 | C6-C7-O8-C9 23°; C7-O8-C9-S10 -98°; O8-C9-S10-C11 -54° | 0.000 |
| 2 | C6-C7-O8-C9 157°; C7-O8-C9-S10 99°; O8-C9-S10-C11 53° | 0.009 |
| 3 | C6-C7-O8-C9 179°; C7-O8-C9-S10 179°; O8-C9-S10-C11 57° | 0.041 |
| 4 | C6-C7-O8-C9 -1°; C7-O8-C9-S10 -175°; O8-C9-S10-C11 -56° | 0.049 |

**C=CCOc1cccc(Br)c1**

| conformer | shape | ΔE (eV) |
| --- | --- | --- |
| 1 | C1-C2-C3-O4 0°; C2-C3-O4-C5 -180°; C3-O4-C5-C6 180° | 0.000 |
| 2 | C1-C2-C3-O4 -2°; C2-C3-O4-C5 -82°; C3-O4-C5-C6 -173° | 0.001 |
| 3 | C1-C2-C3-O4 125°; C2-C3-O4-C5 178°; C3-O4-C5-C6 180° | 0.003 |
| 4 | C1-C2-C3-O4 0°; C2-C3-O4-C5 -180°; C3-O4-C5-C6 0° | 0.008 |
| 5 | C1-C2-C3-O4 125°; C2-C3-O4-C5 178°; C3-O4-C5-C6 0° | 0.012 |